Electron affinities of radicals (computed, gas phase, 298.15 K, from a machine-learned potential, ±0.02 eV)

radical	anion	electron affinity (eV)
COCOCC[NH]	COCOCC[NH-]	0.886
N[C]1CC([N+](=O)[O-])CCC1=O	N[C-]1CC([N+](=O)[O-])CCC1=O	1.563
[NH]C1CC([N+](=O)[O-])CCC1=O	[NH-]C1CC([N+](=O)[O-])CCC1=O	1.948
CS(=O)(=O)[CH]NC(=O)c1cccc(C2CC2)c1	CS(=O)(=O)[CH-]NC(=O)c1cccc(C2CC2)c1	2.041
O=C[CH]CCCCC(F)(F)F	O=C[CH-]CCCCC(F)(F)F	2.150
CC(=O)ON1CC[CH]C1=O	CC(=O)ON1CC[CH-]C1=O	2.154
[CH2]C(=O)ON1CCCC1=O	[CH2-]C(=O)ON1CCCC1=O	2.206
NC1CC([N+](=O)[O-])C[CH]C1=O	NC1CC([N+](=O)[O-])C[CH-]C1=O	2.387
O=C([CH]OC(F)(F)F)c1ccco1	O=C([CH-]OC(F)(F)F)c1ccco1	2.394
[CH2]S(=O)(=O)CNC(=O)c1cccc(C2CC2)c1	[CH2-]S(=O)(=O)CNC(=O)c1cccc(C2CC2)c1	2.520
O=C[CH]C(=O)C=CO	O=C[CH-]C(=O)C=CO	3.179
[O]C=CC(=O)CC=O	O=CCC(=O)C=C[O-]	3.250
CS(=O)(=O)C[N]C(=O)c1cccc(C2CC2)c1	CS(=O)(=O)C[N-]C(=O)c1cccc(C2CC2)c1	3.714